Deprotonation enthalpies, computed (isolated molecules, 298.15 K, machine-learned potential, ±0.5 kcal/mol):

**CCN1CCOC(C(=O)O)C1**

ion formed,atom,deprotonation enthalpy (kcal/mol)
CCN1CCOC(C(=O)[O-])C1,O,342.3
CCN1CCO[C-](C(=O)O)C1,C,368.6

**CCN1CCOC(C(=O)OC)C1**

ion formed,atom,deprotonation enthalpy (kcal/mol)
CCN1CCO[C-](C(=O)OC)C1,C,371.4